Vibrations of CC(=O)NC(=S)CS, C4H7NOS2, calculated (isolated molecules, harmonic)

Vibrational wavenumbers, cm⁻¹: 49, 71, 86, 105, 180, 225, 279, 337, 374, 429, 563, 600, 632, 703, 734, 790, 844, 946, 994, 1018, 1061, 1152, 1212, 1263, 1294, 1342, 1404, 1460, 1476, 1493, 1534, 1794, 2696, 3053, 3112, 3126, 3179, 3182, 3588
Zero-point energy: 289 kJ/mol
Entropy at 298.15 K (vibrations below 60 cm^-1 counted as 60): 411.3 J/(mol K)
Rotational constants (GHz): 1.620, 1.163, 0.747